Calculated bond lengths and angles (gas phase, atoms numbered as in the SMILES, hydrogens last)

OCC[C@H]1C[C@@H]1C(F)F

| bond | length (Å) |
| --- | --- |
| O1-C2 | 1.417 |
| C2-C3 | 1.522 |
| C3-C4 | 1.504 |
| C4-C5 | 1.501 |
| C5-C6 | 1.502 |
| C6-C7 | 1.487 |
| C7-F8 | 1.372 |
| C7-F9 | 1.359 |
| C6-C4 | 1.504 |

| angle | value (degrees) |
| --- | --- |
| O1-C2-C3 | 113.0 |
| C2-C3-C4 | 112.1 |
| C3-C4-C5 | 121.5 |
| C3-C4-C6 | 118.8 |
| C5-C4-C6 | 60.0 |
| C4-C5-C6 | 60.1 |
| C5-C6-C7 | 120.9 |
| C5-C6-C4 | 59.9 |
| C7-C6-C4 | 119.2 |
| C6-C7-F8 | 109.1 |
| C6-C7-F9 | 111.3 |
| F8-C7-F9 | 106.5 |

OCC[C@H]1C[C@H]1[C@@H]1CO1

| bond | length (Å) |
| --- | --- |
| O1-C2 | 1.412 |
| C2-C3 | 1.524 |
| C3-C4 | 1.507 |
| C4-C5 | 1.497 |
| C5-C6 | 1.509 |
| C6-C7 | 1.487 |
| C7-C8 | 1.462 |
| C8-O9 | 1.430 |
| C6-C4 | 1.509 |
| O9-C7 | 1.445 |

| angle | value (degrees) |
| --- | --- |
| O1-C2-C3 | 113.9 |
| C2-C3-C4 | 112.0 |
| C3-C4-C5 | 121.8 |
| C3-C4-C6 | 120.9 |
| C5-C4-C6 | 60.3 |
| C4-C5-C6 | 60.3 |
| C5-C6-C7 | 117.7 |
| C5-C6-C4 | 59.5 |
| C7-C6-C4 | 119.9 |
| C6-C7-C8 | 121.6 |
| C6-C7-O9 | 117.4 |
| C8-C7-O9 | 59.0 |
| C7-C8-O9 | 59.9 |
| C8-O9-C7 | 61.1 |

OCC[C@H]1C[C@H]1c1ccc(F)cc1

| bond | length (Å) |
| --- | --- |
| O1-C2 | 1.418 |
| C2-C3 | 1.520 |
| C3-C4 | 1.505 |
| C4-C5 | 1.500 |
| C5-C6 | 1.503 |
| C6-C7 | 1.487 |
| C7:C8 | 1.394 |
| C8:C9 | 1.393 |
| C9:C10 | 1.380 |
| C10-F11 | 1.344 |
| C10:C12 | 1.384 |
| C12:C13 | 1.389 |
| C6-C4 | 1.519 |
| C13:C7 | 1.400 |

| angle | value (degrees) |
| --- | --- |
| O1-C2-C3 | 113.4 |
| C2-C3-C4 | 113.0 |
| C3-C4-C5 | 120.1 |
| C3-C4-C6 | 121.5 |
| C5-C4-C6 | 59.7 |
| C4-C5-C6 | 60.8 |
| C5-C6-C7 | 123.1 |
| C5-C6-C4 | 59.5 |
| C7-C6-C4 | 121.8 |
| C6-C7-C8 | 123.4 |
| C6-C7-C13 | 118.5 |
| C8-C7-C13 | 118.1 |
| C7-C8-C9 | 121.3 |
| C8-C9-C10 | 118.6 |

OCC[C@H]1C[C@@H]1c1ccc(F)cc1

| bond | length (Å) |
| --- | --- |
| O1-C2 | 1.424 |
| C2-C3 | 1.514 |
| C3-C4 | 1.504 |
| C4-C5 | 1.502 |
| C5-C6 | 1.511 |
| C6-C7 | 1.490 |
| C7:C8 | 1.394 |
| C8:C9 | 1.392 |
| C9:C10 | 1.381 |
| C10-F11 | 1.345 |
| C10:C12 | 1.384 |
| C12:C13 | 1.389 |
| C6-C4 | 1.499 |
| C13:C7 | 1.396 |

| angle | value (degrees) |
| --- | --- |
| O1-C2-C3 | 107.9 |
| C2-C3-C4 | 111.9 |
| C3-C4-C5 | 120.7 |
| C3-C4-C6 | 119.1 |
| C5-C4-C6 | 60.5 |
| C4-C5-C6 | 59.7 |
| C5-C6-C7 | 120.4 |
| C5-C6-C4 | 59.8 |
| C7-C6-C4 | 121.0 |
| C6-C7-C8 | 121.2 |
| C6-C7-C13 | 120.2 |
| C8-C7-C13 | 118.6 |
| C7-C8-C9 | 121.0 |
| C8-C9-C10 | 118.5 |

S[C@H]1C[C@H]1Br

| bond | length (Å) |
| --- | --- |
| S1-C2 | 1.774 |
| C2-C3 | 1.512 |
| C3-C4 | 1.490 |
| C4-Br5 | 1.902 |
| C4-C2 | 1.504 |

| angle | value (degrees) |
| --- | --- |
| S1-C2-C3 | 116.8 |
| S1-C2-C4 | 122.8 |
| C3-C2-C4 | 59.2 |
| C2-C3-C4 | 60.1 |
| C3-C4-Br5 | 120.6 |
| C3-C4-C2 | 60.6 |
| Br5-C4-C2 | 121.7 |

S[C@H]1C[C@H]1[C@@H]1CO1

| bond | length (Å) |
| --- | --- |
| S1-C2 | 1.780 |
| C2-C3 | 1.504 |
| C3-C4 | 1.502 |
| C4-C5 | 1.482 |
| C5-C6 | 1.461 |
| C6-O7 | 1.431 |
| C4-C2 | 1.509 |
| O7-C5 | 1.433 |

| angle | value (degrees) |
| --- | --- |
| S1-C2-C3 | 117.3 |
| S1-C2-C4 | 121.4 |
| C3-C2-C4 | 59.8 |
| C2-C3-C4 | 60.3 |
| C3-C4-C5 | 119.7 |
| C3-C4-C2 | 59.9 |
| C5-C4-C2 | 120.5 |
| C4-C5-C6 | 121.0 |
| C4-C5-O7 | 115.6 |
| C6-C5-O7 | 59.3 |
| C5-C6-O7 | 59.4 |
| C6-O7-C5 | 61.3 |